## Calculated geometry (gas phase, Å, at the energy minimum)

22
C5H12N2O3
H 0.8046 1.8719 1.8860
O -0.6683 -2.1025 -0.2867
H 2.6808 -2.9115 -1.8211
O 0.8691 -2.9609 -2.6916
H -1.3492 -0.3343 1.4776
C 0.2325 -1.2895 -0.3482
C -0.9865 2.6359 -0.0071
H -1.1941 3.6351 0.3716
H -1.6957 2.4154 -0.8029
N -1.1538 1.6764 1.0702
H -0.4432 2.9282 2.5723
C -1.1615 0.3353 0.6426
H -0.4338 1.2079 2.9694
C 1.6401 -2.8310 -1.5245
H 0.0256 2.6269 -0.4273
C -0.2499 1.9323 2.1780
H 2.0253 -0.7814 -1.1316
O 0.1457 -0.0253 0.0767
H -0.0467 -3.0220 -2.4026
N 1.4673 -1.5681 -0.8517
H -1.9059 0.1810 -0.1342
H 1.3979 -3.6200 -0.8148

Structure: CN(C)COC(=O)NCO

13
C3H6BrNO2
H -0.0311 2.5911 -0.1671
H 0.1091 0.3636 1.7750
H 0.0612 2.7584 1.5914
C -0.0408 0.0129 -0.2025
C -0.4034 -2.1579 -0.9061
C 0.4317 2.2029 0.7348
H 0.4980 -2.1983 -1.5060
O 0.0204 0.3610 -1.3584
H 1.5103 2.3383 0.6571
N 0.0672 0.8106 0.8783
Br -0.7029 -3.9094 -0.1748
H -1.2656 -1.8975 -1.5084
O -0.2543 -1.2757 0.1868

Structure: CNC(=O)OCBr

25
C7H15NO2
C -0.7419 -0.4880 -2.2300
H -1.6470 -0.2260 -2.7790
C -2.0218 -2.0096 -0.7191
N 2.1928 1.5552 0.9066
C 0.1899 -1.2096 -0.0282
H -2.6483 0.6601 -0.6325
H -1.9685 0.1857 0.9321
H 0.6655 -2.0580 -0.5206
H -1.5708 -2.8896 -1.1812
H -0.0501 0.3510 -2.2916
H 2.7170 1.5314 0.0520
H -1.0681 1.2620 -0.1354
H 1.8590 2.5167 2.7065
C -1.0767 -0.8125 -0.7771
H -2.2773 -2.2586 0.3117
H 3.0762 3.2691 1.6654
O 0.7328 0.3179 2.1381
C 1.3125 0.5436 1.1009
H 3.4662 1.7985 2.5789
C -1.7284 0.3951 -0.1099
O 1.1667 -0.1600 -0.0453
H -0.0344 -1.4636 1.0058
C 2.6840 2.3230 2.0286
H -2.9465 -1.7878 -1.2521
H -0.2829 -1.3458 -2.7246

Structure: CNC(=O)OCC(C)(C)C

16
C4H6F3NO2
H -3.3641 -1.6196 -0.6600
N -1.5628 -0.5864 -0.5578
H -2.2787 -2.0920 0.6556
F 1.7878 2.6264 -0.5333
H 2.5109 0.2083 -1.1524
O 0.0384 -1.2807 0.9093
C 1.9995 1.6333 0.3332
O 0.5097 0.1545 -0.7961
F 1.1585 1.8061 1.3521
F 3.2463 1.7583 0.7978
H -3.1985 -0.5881 0.7744
H -1.7278 0.0791 -1.2896
C -0.3204 -0.6333 -0.0430
C -2.6702 -1.2521 0.0909
C 1.8286 0.2770 -0.3100
H 2.0428 -0.4907 0.4288

Structure: CNC(=O)OCC(F)(F)F